**Geometry (computed, isolated molecules, Å, at the energy minimum)**

C(=C/[C@@H]1CSc2ccoc21)/[C@H]1CC[C@H]2CCC[C@H]2C1, C17H22OS

Rotational constants (GHz): 0.618, 0.215, 0.205

41
C17H22OS
H -0.3115 -1.1686 -1.8307
H 2.2524 2.7911 2.8351
H -2.1686 1.0637 0.5002
H 0.3131 2.9439 -2.8502
C 2.3708 2.1004 -0.2445
C -0.4200 1.5223 -1.5237
H -1.1745 -4.0266 0.3891
C -1.0050 -0.1035 1.9096
C -1.3806 -1.5118 1.4579
O 1.8246 2.7553 0.8071
C 3.5562 1.5117 1.5494
H 0.3380 -2.1574 0.2869
H -3.4995 -2.4654 -0.7501
C -0.7232 -1.9388 0.1384
C -2.8836 -1.7433 1.2142
C 3.4189 1.3395 0.1362
H 2.0361 0.0845 -2.1917
C -1.5162 -3.1928 -0.2268
H 2.5206 3.0773 -2.1065
H -1.0533 -2.2192 2.2255
H 3.0542 1.0498 -3.2788
C -0.3239 0.4949 -0.4400
H 0.7193 0.3651 -0.1388
C -1.1222 0.9286 0.7925
C -0.8490 -0.8559 -0.9315
H -1.6246 0.1906 2.7601
C 2.0280 2.1921 -1.6907
C -2.9740 -2.8407 0.1274
H -1.8986 -0.7353 -1.2225
H -1.4225 1.6844 -1.9124
C 2.7263 0.9243 -2.2504
H -0.7618 1.8974 1.1398
S 4.1906 0.5194 -1.2061
H -3.3616 -0.8247 0.8721
C 0.5666 2.2490 -2.0590
H -3.5230 -3.7156 0.4711
H 4.2695 1.0655 2.2188
H 0.0306 -0.1090 2.2630
H -3.3866 -2.0337 2.1358
C 2.5620 2.3747 1.8946
H -1.3939 -3.4835 -1.2707

C(=C/[C@@H]1Cc2c[nH]cc2O1)/C1CC1, C11H13NO

Rotational constants (GHz): 2.778, 0.329, 0.317

26
C11H13NO
C 1.9644 1.6747 0.5601
C 2.3445 0.4090 1.0385
H 4.0055 -0.1828 2.4245
H 4.4300 2.2995 2.4462
C -3.3826 -2.3530 -0.4134
C -3.7982 -1.0792 -1.0794
H -3.8563 -1.0688 -2.1575
H -0.3399 0.0596 0.7601
C 0.4147 0.0214 -0.0274
H -3.8162 -2.5944 0.5444
H 2.9131 3.6557 1.0028
C -2.4205 -1.1905 -0.4690
H -4.5158 -0.4499 -0.5765
H 0.7160 -0.9547 -1.9482
C 3.4256 0.5276 1.8672
C 2.8330 2.5883 1.1002
N 3.7147 1.8835 1.8832
H -1.4480 -1.8442 -2.2893
H -2.2734 -0.6588 0.4589
C -1.2629 -1.2926 -1.3721
O 1.5897 -0.6180 0.5548
H -3.1593 -3.2024 -1.0413
H -0.0162 2.1510 -0.2570
H 1.1502 1.5329 -1.4316
C 0.8265 1.4755 -0.3902
C -0.0386 -0.7894 -1.1881

C(=C/[C@@H]1Cc2ccccc2CCN1)/c1nnn[nH]1, C13H15N5

Rotational constants (GHz): 1.085, 0.208, 0.206

33
C13H15N5
H 2.1782 0.6675 -0.8311
H 2.1259 -0.3883 1.2847
C -0.4003 0.9849 0.2134
N 0.1462 0.2180 -0.9214
C -0.4558 -1.2808 1.3859
C -1.5571 -3.4307 1.5336
H 0.8227 2.4471 1.3382
H -0.4115 -5.1208 0.8727
C -0.4269 -4.0499 1.0168
C 0.2985 2.3124 0.3995
H 0.7636 4.2821 -0.1410
C 1.8575 -1.0525 0.4610
N -0.6589 2.3545 -2.5075
H 1.5695 -3.7682 0.2769
H 2.7301 -1.6739 0.2597
N -1.1983 2.7932 -3.6498
H -1.3227 0.5333 2.1184
H 1.7527 -0.8072 -1.6853
C 0.6884 -3.2869 0.6821
H 0.4258 0.4895 2.1602
C 0.2820 3.3603 -0.4361
C 0.6885 -1.9072 0.8625
N -1.2203 4.0864 -3.5674
H -2.4270 -4.0160 1.7954
N -0.6903 4.5079 -2.3956
H -2.4475 -1.5660 2.1182
C -0.3472 3.4106 -1.7429
H -0.4305 1.3777 -2.2889
C -0.4433 0.2113 1.5605
H -0.4276 -0.6141 -1.0148
H -1.4355 1.1911 -0.0763
C 1.5385 -0.2145 -0.7963
C -1.5676 -2.0505 1.7147